**Conformers, computed (isolated molecules, atoms numbered as in the SMILES, hydrogens last, ±0.004 eV)**

N#CC/C=C\C(=O)CC(=O)O:

conformer: shape | relative energy (eV)
- 1: C2-C3-C4-C5 173°; C4-C5-C6-O7 6°; C5-C6-C8-C9 -66°; C6-C8-C9-O10 8°; C8-C9-O11-H18 180° | 0.000
- 2: C2-C3-C4-C5 -172°; C4-C5-C6-O7 -5°; C5-C6-C8-C9 -65°; C6-C8-C9-O10 8°; C8-C9-O11-H18 180° | 0.004
- 3: C2-C3-C4-C5 179°; C4-C5-C6-O7 0°; C5-C6-C8-C9 56°; C6-C8-C9-O10 -79°; C8-C9-O11-H18 -178° | 0.004

CC[C@](C)(/C=N\O)N1CCC[C@@H]1SC:

- 1: C1-C2-C3-C4 63°; C2-C3-C5-N6 -75°; C5-N6-O7-H24 -14°; C2-C3-N8-C9 177°; C11-C12-S13-C14 -62°; hydrogen bond O7-H···N8 1.78 Å | 0.000
- 2: C1-C2-C3-C4 171°; C2-C3-C5-N6 -89°; C5-N6-O7-H24 -6°; C2-C3-N8-C9 179°; C11-C12-S13-C14 -70°; hydrogen bond O7-H···N8 1.79 Å | 0.002
- 3: C1-C2-C3-C4 71°; C2-C3-C5-N6 -70°; C5-N6-O7-H24 -13°; C2-C3-N8-C9 -56°; C11-C12-S13-C14 75°; hydrogen bond O7-H···N8 1.85 Å | 0.018
- 4: C1-C2-C3-C4 57°; C2-C3-C5-N6 153°; C5-N6-O7-H24 -180°; C2-C3-N8-C9 172°; C11-C12-S13-C14 76° | 0.019
- 5: C1-C2-C3-C4 -57°; C2-C3-C5-N6 -26°; C5-N6-O7-H24 179°; C2-C3-N8-C9 56°; C11-C12-S13-C14 75° | 0.040